Vibrations (calculated, gas phase, harmonic):

CP(C)[C@H]1CCC[C@H](C(=O)Nc2ccncn2)N1, C12H19N4OP:

Vibrational wavenumbers, cm⁻¹: 16, 37, 40, 63, 80, 119, 128, 150, 181, 191, 213, 226, 234, 254, 295, 304, 337, 363, 371, 384, 440, 474, 485, 527, 572, 592, 622, 645, 684, 687, 728, 752, 794, 802, 828, 842, 852, 864, 874, 879, 895, 909, 917, 949, 964, 982, 988, 1007, 1025, 1030, 1072, 1090, 1092, 1116, 1153, 1184, 1193, 1207, 1224, 1237, 1282, 1295, 1311, 1316, 1326, 1333, 1341, 1345, 1360, 1369, 1389, 1393, 1424, 1465, 1467, 1482, 1483, 1485, 1486, 1499, 1510, 1516, 1548, 1619, 1635, 1748, 2932, 3021, 3022, 3025, 3033, 3035, 3044, 3080, 3087, 3093, 3110, 3122, 3126, 3130, 3183, 3192, 3265, 3525, 3624
Zero-point energy: 815 kJ/mol
Entropy at 298.15 K (vibrations below 60 cm^-1 counted as 60): 566.5 J/(mol K)
Rotational constants (GHz): 0.888, 0.177, 0.160

CP(C)[C@H]1CCC[C@@H](C(=O)Nc2ccncn2)N1, C12H19N4OP:

Vibrational wavenumbers, cm⁻¹: 26, 37, 45, 57, 79, 116, 120, 153, 188, 196, 205, 226, 239, 258, 265, 295, 314, 326, 357, 384, 389, 468, 508, 532, 560, 586, 675, 686, 707, 725, 747, 764, 787, 795, 824, 846, 860, 868, 875, 876, 895, 918, 944, 961, 963, 980, 988, 1005, 1024, 1036, 1077, 1090, 1109, 1151, 1153, 1170, 1192, 1208, 1223, 1260, 1267, 1300, 1311, 1317, 1321, 1330, 1334, 1344, 1369, 1379, 1387, 1400, 1424, 1466, 1471, 1476, 1481, 1483, 1489, 1490, 1500, 1502, 1552, 1617, 1631, 1763, 2906, 2992, 3019, 3026, 3027, 3036, 3037, 3086, 3092, 3103, 3108, 3114, 3122, 3130, 3182, 3190, 3261, 3497, 3542
Zero-point energy: 815 kJ/mol
Entropy at 298.15 K (vibrations below 60 cm^-1 counted as 60): 570.1 J/(mol K)
Rotational constants (GHz): 0.704, 0.179, 0.156

CP(C)[C@H]1CCC[C@H](C(=O)Oc2ccn(B(O)O)c2)C[C@@H]1N, C14H24BN2O4P:

Vibrational wavenumbers, cm⁻¹: 12, 23, 33, 44, 65, 70, 94, 108, 120, 134, 155, 169, 175, 184, 193, 205, 233, 248, 257, 289, 314, 321, 339, 346, 360, 369, 377, 402, 409, 429, 477, 482, 500, 528, 601, 613, 623, 636, 680, 680, 688, 715, 726, 729, 749, 775, 798, 808, 831, 838, 849, 884, 889, 898, 902, 914, 944, 949, 955, 962, 967, 988, 999, 1022, 1024, 1077, 1085, 1091, 1104, 1119, 1147, 1168, 1177, 1189, 1208, 1239, 1244, 1252, 1279, 1297, 1304, 1307, 1316, 1325, 1329, 1336, 1358, 1371, 1378, 1383, 1402, 1417, 1419, 1426, 1440, 1465, 1469, 1478, 1481, 1487, 1489, 1493, 1513, 1517, 1547, 1635, 1673, 1800, 2995, 3025, 3027, 3030, 3030, 3042, 3046, 3052, 3059, 3064, 3086, 3101, 3108, 3112, 3117, 3121, 3124, 3254, 3280, 3288, 3478, 3560, 3906, 3912
Zero-point energy: 1012 kJ/mol
Entropy at 298.15 K (vibrations below 60 cm^-1 counted as 60): 668.8 J/(mol K)
Rotational constants (GHz): 0.695, 0.096, 0.090

CP(C)[C@H]1CCC[C@@H](C(=O)Oc2ccn(B(O)O)c2)C[C@H]1N, C14H24BN2O4P:

Vibrational wavenumbers, cm⁻¹: 14, 22, 31, 50, 68, 73, 77, 97, 101, 124, 126, 173, 181, 191, 199, 215, 228, 239, 253, 272, 284, 310, 327, 344, 358, 360, 376, 407, 431, 450, 473, 479, 518, 545, 586, 591, 607, 639, 660, 682, 688, 712, 725, 743, 761, 785, 797, 822, 829, 853, 862, 873, 877, 893, 910, 917, 935, 954, 964, 966, 997, 1001, 1021, 1026, 1033, 1071, 1077, 1088, 1105, 1124, 1134, 1143, 1153, 1198, 1236, 1251, 1260, 1268, 1288, 1302, 1308, 1316, 1325, 1331, 1331, 1332, 1342, 1363, 1382, 1388, 1399, 1406, 1419, 1425, 1466, 1466, 1468, 1476, 1477, 1481, 1485, 1492, 1498, 1508, 1545, 1615, 1661, 1795, 2987, 3018, 3019, 3021, 3023, 3030, 3035, 3042, 3059, 3063, 3068, 3082, 3090, 3107, 3111, 3124, 3128, 3262, 3285, 3309, 3486, 3570, 3882, 3897
Zero-point energy: 1011 kJ/mol
Entropy at 298.15 K (vibrations below 60 cm^-1 counted as 60): 675.2 J/(mol K)
Rotational constants (GHz): 0.777, 0.083, 0.082

CP(C)[C@H]1CCC[C@H]([C@H](C#N)Nc2nnns2)NC[C@@H]1B(O)O, C12H22BN6O2PS:

Vibrational wavenumbers, cm⁻¹: 18, 23, 34, 46, 56, 72, 76, 91, 112, 117, 126, 151, 178, 193, 205, 215, 224, 243, 248, 259, 272, 278, 285, 301, 317, 331, 350, 398, 406, 442, 473, 487, 495, 519, 557, 572, 582, 603, 618, 646, 657, 675, 691, 693, 724, 726, 758, 777, 813, 815, 828, 830, 859, 870, 885, 909, 919, 939, 960, 964, 983, 1001, 1020, 1035, 1045, 1075, 1095, 1111, 1120, 1131, 1148, 1159, 1174, 1201, 1209, 1230, 1232, 1273, 1288, 1292, 1316, 1319, 1326, 1329, 1332, 1349, 1358, 1371, 1380, 1389, 1402, 1412, 1422, 1424, 1443, 1465, 1469, 1476, 1482, 1483, 1495, 1499, 1505, 1512, 1525, 1560, 2284, 2948, 2992, 3022, 3023, 3027, 3029, 3038, 3040, 3057, 3064, 3075, 3081, 3108, 3109, 3111, 3117, 3129, 3129, 3515, 3604, 3631, 3846
Zero-point energy: 956 kJ/mol
Entropy at 298.15 K (vibrations below 60 cm^-1 counted as 60): 688.4 J/(mol K)
Rotational constants (GHz): 0.352, 0.125, 0.108